Relaxed molecules: calculated positions (Å); atoms in the order of the SMILES, hydrogens last

# C#CC[C@](O)(OC)C(N)=O

atom	x (Å)	y (Å)	z (Å)
C1	1.40	-2.68	-0.83
C2	0.45	-2.14	-0.32
C3	-0.71	-1.50	0.30
C4	-0.71	0.03	0.25
O5	-1.93	0.47	0.74
O6	-0.52	0.37	-1.10
C7	-0.60	1.77	-1.35
C8	0.39	0.67	1.13
N9	1.66	0.43	0.76
O10	0.07	1.38	2.07
H11	2.23	-3.17	-1.28
H12	-1.62	-1.81	-0.21
H13	-0.79	-1.80	1.35
H14	-1.71	1.07	1.47
H15	-1.58	2.15	-1.08
H16	-0.45	1.89	-2.42
H17	0.17	2.32	-0.81
H18	1.86	-0.22	0.02
H19	2.40	0.79	1.33

# N#C/C=C\Cc1ccc(N)cc1

atom	x (Å)	y (Å)	z (Å)
N1	-0.86	4.20	-1.71
C2	0.11	3.58	-1.61
C3	1.32	2.83	-1.48
C4	1.34	1.49	-1.56
C5	0.14	0.62	-1.76
C6	-0.11	-0.23	-0.54
C7	0.21	-1.59	-0.52
C8	0.00	-2.36	0.62
C9	-0.54	-1.78	1.77
N10	-0.69	-2.53	2.94
C11	-0.86	-0.42	1.76
C12	-0.65	0.34	0.61
H13	2.23	3.39	-1.31
H14	2.29	0.99	-1.43
H15	-0.73	1.23	-1.99
H16	0.31	-0.03	-2.62
H17	0.62	-2.06	-1.40
H18	0.26	-3.41	0.62
H19	-1.40	-2.18	3.56
H20	-0.80	-3.52	2.78
H21	-1.27	0.04	2.64
H22	-0.90	1.39	0.62

# C/C=C/C(=O)CC(=O)OC

atom	x (Å)	y (Å)	z (Å)
C1	-1.60	-2.29	1.35
C2	-1.14	-1.31	0.33
C3	-0.23	-1.59	-0.61
C4	0.24	-0.64	-1.64
O5	1.00	-1.00	-2.52
C6	-0.26	0.80	-1.60
C7	0.19	1.52	-0.35
O8	-0.54	2.00	0.48
O9	1.52	1.56	-0.28
C10	2.04	2.21	0.89
H11	-1.41	-1.90	2.35
H12	-2.68	-2.44	1.27
H13	-1.10	-3.25	1.25
H14	-1.57	-0.32	0.37
H15	0.23	-2.58	-0.68
H16	-1.35	0.83	-1.63
H17	0.15	1.30	-2.47
H18	1.71	3.25	0.91
H19	3.12	2.15	0.80
H20	1.70	1.71	1.78